## Computed reaction thermochemistry (gas phase, 298.15 K, ±3 kJ/mol)

reaction: type, reaction enthalpy (kJ/mol)
Cc1ccc(Cl)c(N)c1 + chlorine (ClCl) -> Nc1cc(CCl)ccc1Cl + hydrogen chloride (Cl): chlorination of a saturated carbon, -113.7
Cc1ccc(Cl)c(N)c1 + chlorine (ClCl) -> Cc1cc(N)c(Cl)cc1Cl + hydrogen chloride (Cl): chlorination of the aromatic ring, -122.7
Cc1ccc(Cl)c(N)c1 + chlorine (ClCl) -> Cc1ccc(Cl)c(N)c1Cl + hydrogen chloride (Cl): chlorination of the aromatic ring, -128.8
Cc1ccc(Cl)c(N)c1 + nitric acid (O[N+](=O)[O-]) -> Cc1cc(N)c(Cl)cc1[N+](=O)[O-] + water (O): nitration of the aromatic ring with nitric acid, -122.7
Cc1ccc(Cl)c(N)c1 + nitric acid (O[N+](=O)[O-]) -> Cc1cc(N)c(Cl)c([N+](=O)[O-])c1 + water (O): nitration of the aromatic ring with nitric acid, -101.0
C=CCC(O)CCl -> C=CCC=CCl + water (O): loss of water, 53.0
C=CCC(O)CCl + hydrogen bromide (Br) -> OC(CCl)CCCBr: addition of hydrogen bromide to the C=C bond, -73.7
C=CCC(O)CCl -> C=CCC(=C)O + hydrogen chloride (Cl): loss of hydrogen chloride, 45.5
C=CCC(O)CCl + water (O) -> CC(O)CC(O)CCl: addition of water to the C=C bond, -55.6
C=CCC(O)CCl + chlorine (ClCl) -> C=CCC(O)(Cl)CCl + hydrogen chloride (Cl): chlorination of a saturated carbon, -140.8
C=CCC(O)CCl + water (O) -> OCCCC(O)CCl: addition of water to the C=C bond, -39.7
C=CCC(O)CCl + methane (C) -> C=CCCO + chloroethane (CCCl): exchange of groups with methane, 27.2
C=CCC(O)CCl -> C=CC=CCCl + water (O): loss of water, 34.1
CC(=S)OCc1ccco1 + chlorine (ClCl) -> CC(=S)OC(Cl)c1ccco1 + hydrogen chloride (Cl): chlorination of a saturated carbon, -113.4
CC(=S)OCc1ccco1 + chlorine (ClCl) -> CC(=S)OCc1cc(Cl)co1 + hydrogen chloride (Cl): chlorination of the aromatic ring, -107.9
CC(=S)OCc1ccco1 + chlorine (ClCl) -> S=C(CCl)OCc1ccco1 + hydrogen chloride (Cl): chlorination of a saturated carbon, -99.9
CC(=S)OCc1ccco1 + chlorine (ClCl) -> CC(=S)OCc1occc1Cl + hydrogen chloride (Cl): chlorination of the aromatic ring, -110.4
CC(=S)OCc1ccco1 + nitric acid (O[N+](=O)[O-]) -> CC(=S)OCc1occc1[N+](=O)[O-] + water (O): nitration of the aromatic ring with nitric acid, -110.9
CC(=S)OCc1ccco1 + methane (C) -> ethane (CC) + S=COCc1ccco1: exchange of groups with methane, 37.9
CC(=S)OCc1ccco1 + nitric acid (O[N+](=O)[O-]) -> CC(=S)OCc1cc([N+](=O)[O-])co1 + water (O): nitration of the aromatic ring with nitric acid, -111.6
COC(=O)C(C)CCSC + methane (C) -> CCCCSC + methyl acetate (COC(C)=O): exchange of groups with methane, 21.3
COC(=O)C(C)CCSC + chlorine (ClCl) -> COC(=O)C(C)C(Cl)CSC + hydrogen chloride (Cl): chlorination of a saturated carbon, -122.1
COC(=O)C(C)CCSC + water (O) -> methanol (CO) + CSCCC(C)C(=O)O: hydrolysis of the C(=O)-O bond, 22.7
COC(=O)C(C)CCSC + hydrogen peroxide (OO) -> COC(=O)C(C)CCS(C)=O + water (O): oxidation of the sulfur atom with hydrogen peroxide, -217.6
COC(=O)C(C)CCSC + chlorine (ClCl) -> COC(=O)C(C)(Cl)CCSC + hydrogen chloride (Cl): chlorination of a saturated carbon, -118.1